Reaction enthalpies from bond strengths (calculated, isolated molecules, 298.15 K, bond dissociation enthalpies in kcal/mol, ±0.5 kcal/mol)

NCC(Cl)c1cccs1 + hydrogen sulfide, S → 2-mercaptothiophene, Sc1cccs1 + NCCCl: ΔH 6.6 kcal/mol
  broken: C-C in NCC(Cl)c1cccs1 105.7, S-H in hydrogen sulfide, S 90.9
  formed: C-S in 2-mercaptothiophene, Sc1cccs1 91.9, C-H in NCCCl 98.1